Calculated conformers (gas phase, atoms numbered as in the SMILES, hydrogens last, from a machine-learned potential, ±0.1 kcal/mol):

FC(F)(F)/N=C\C=C/C1CC1

conformer  shape                                                  energy above the lowest (kcal/mol)
1          F1-C2-N5-C6 60°; N5-C6-C7-C8 -179°; C7-C8-C9-C10 147°  0.00
2          F1-C2-N5-C6 59°; N5-C6-C7-C8 -178°; C7-C8-C9-C10 53°   2.66
3          F1-C2-N5-C6 65°; N5-C6-C7-C8 175°; C7-C8-C9-C10 -117°  2.72

19
FC(F)(F)/N=C\C=C/C1CC1 conformer 1, 0.00 kcal/mol
F -2.981 -1.751 -1.452
C -3.153 -1.784 -0.121
F -4.036 -2.742 0.132
F -3.723 -0.621 0.234
N -1.954 -2.044 0.583
C -0.974 -1.227 0.453
C -0.886 -0.010 -0.336
C 0.229 0.743 -0.396
C 1.518 0.519 0.263
C 2.763 0.976 -0.468
C 2.289 1.738 0.723
H -0.093 -1.499 1.025
H -1.752 0.305 -0.897
H 0.188 1.638 -1.010
H 1.629 -0.365 0.870
H 3.643 0.360 -0.365
H 2.624 1.418 -1.442
H 1.827 2.699 0.559
H 2.842 1.647 1.645

19
FC(F)(F)/N=C\C=C/C1CC1 conformer 2, 2.66 kcal/mol
F -0.784 -2.144 2.615
C 0.500 -1.813 2.825
F 1.055 -2.816 3.492
F 0.508 -0.745 3.638
N 1.215 -1.588 1.623
C 0.805 -0.674 0.823
C -0.329 0.232 0.962
C -0.653 1.127 0.013
C 0.011 1.314 -1.303
C 0.221 0.171 -2.257
C -0.822 1.211 -2.552
H 1.400 -0.555 -0.075
H -0.914 0.197 1.869
H -1.482 1.795 0.220
H 0.766 2.091 -1.317
H 1.122 0.167 -2.851
H -0.129 -0.803 -1.951
H -1.854 0.918 -2.428
H -0.636 1.917 -3.346

19
FC(F)(F)/N=C\C=C/C1CC1 conformer 3, 2.72 kcal/mol
F 1.582 3.366 -0.604
C 2.393 2.341 -0.303
F 3.566 2.857 0.042
F 2.589 1.643 -1.433
N 1.892 1.550 0.760
C 0.796 0.909 0.587
C -0.077 0.878 -0.582
C -1.151 0.075 -0.666
C -1.596 -0.948 0.313
C -1.621 -2.390 -0.124
C -0.650 -1.941 0.928
H 0.470 0.326 1.441
H 0.136 1.548 -1.401
H -1.771 0.169 -1.551
H -2.436 -0.645 0.926
H -2.463 -2.996 0.175
H -1.219 -2.612 -1.102
H 0.391 -1.886 0.645
H -0.828 -2.242 1.949

FC(F)(F)/N=C\C=C\C1CC1

conformer  shape                                                 energy above the lowest (kcal/mol)
1          F1-C2-N5-C6 60°; N5-C6-C7-C8 -179°; C7-C8-C9-C10 35°  0.00
2          F1-C2-N5-C6 160°; N5-C6-C7-C8 40°; C7-C8-C9-C10 84°   6.10

19
FC(F)(F)/N=C\C=C\C1CC1 conformer 1, 0.00 kcal/mol
F 0.364 -1.749 -2.514
C -0.081 -2.717 -1.695
F -1.354 -2.415 -1.386
F -0.109 -3.840 -2.401
N 0.734 -2.890 -0.553
C 0.880 -1.897 0.244
C 0.329 -0.557 0.177
C 0.637 0.330 1.139
C 0.163 1.719 1.213
C -1.238 2.055 0.742
C -0.069 2.501 -0.064
H 1.516 -2.091 1.105
H -0.317 -0.290 -0.648
H 1.293 0.001 1.939
H 0.527 2.285 2.056
H -1.782 2.795 1.308
H -1.827 1.228 0.374
H 0.191 3.548 -0.052
H 0.145 1.982 -0.986

19
FC(F)(F)/N=C\C=C\C1CC1 conformer 2, 6.10 kcal/mol
F -1.252 0.585 3.982
C -0.798 0.674 2.735
F -1.435 1.704 2.158
F -1.189 -0.445 2.110
N 0.599 0.883 2.771
C 1.349 0.636 1.766
C 1.070 0.185 0.398
C 0.054 0.596 -0.370
C -0.189 0.160 -1.757
C -0.945 -1.135 -1.978
C 0.504 -1.029 -2.351
H 2.407 0.787 1.968
H 1.843 -0.444 -0.028
H -0.664 1.298 0.033
H -0.449 0.956 -2.441
H -1.681 -1.157 -2.766
H -1.191 -1.705 -1.094
H 0.756 -0.982 -3.398
H 1.213 -1.565 -1.739

C=C[C@@H](O)C(=O)OCC#N

conformer  shape                                                                                                                        energy above the lowest (kcal/mol)
1          C1-C2-C3-O4 -3°; C2-C3-O4-H15 104°; C2-C3-C5-O6 -111°; C3-C5-O7-C8 -177°; C5-O7-C8-C9 79°; hydrogen bond O4-H···O6 2.11 Å    0.00
2          C1-C2-C3-O4 -4°; C2-C3-O4-H15 109°; C2-C3-C5-O6 -114°; C3-C5-O7-C8 -178°; C5-O7-C8-C9 -179°; hydrogen bond O4-H···O6 2.09 Å  0.02
3          C1-C2-C3-O4 126°; C2-C3-O4-H15 104°; C2-C3-C5-O6 -106°; C3-C5-O7-C8 -175°; C5-O7-C8-C9 78°; hydrogen bond O4-H···O6 2.11 Å   0.80
4          C1-C2-C3-O4 -118°; C2-C3-O4-H15 76°; C2-C3-C5-O6 -94°; C3-C5-O7-C8 -176°; C5-O7-C8-C9 76°                                    0.93
5          C1-C2-C3-O4 128°; C2-C3-O4-H15 112°; C2-C3-C5-O6 -111°; C3-C5-O7-C8 -178°; C5-O7-C8-C9 179°; hydrogen bond O4-H···O6 2.08 Å  0.99

17
C=C[C@@H](O)C(=O)OCC#N conformer 1, 0.00 kcal/mol
C -1.275 0.076 -2.515
C -0.902 0.638 -1.370
C -1.373 0.143 -0.023
O -2.287 -0.911 -0.107
C -0.168 -0.304 0.780
O 0.067 -1.450 1.056
O 0.619 0.732 1.129
C 1.810 0.365 1.824
C 2.839 -0.112 0.893
N 3.661 -0.467 0.163
H -1.949 -0.767 -2.522
H -0.917 0.458 -3.459
H -0.235 1.490 -1.352
H -1.839 0.972 0.516
H -1.808 -1.718 0.115
H 2.157 1.267 2.316
H 1.600 -0.410 2.557

17
C=C[C@@H](O)C(=O)OCC#N conformer 2, 0.02 kcal/mol
C -1.086 -0.633 2.649
C -0.657 -0.900 1.419
C -1.304 -0.326 0.182
O -2.443 0.436 0.458
C -0.294 0.534 -0.552
O -0.398 1.725 -0.687
O 0.739 -0.185 -1.018
C 1.736 0.605 -1.671
C 2.776 -0.309 -2.137
N 3.613 -1.009 -2.515
H -1.936 0.013 2.809
H -0.600 -1.070 3.508
H 0.184 -1.559 1.246
H -1.575 -1.149 -0.487
H -2.214 1.357 0.286
H 1.302 1.141 -2.513
H 2.156 1.330 -0.978

17
C=C[C@@H](O)C(=O)OCC#N conformer 3, 0.80 kcal/mol
C -0.287 -0.461 -2.620
C -0.976 -0.322 -1.492
C -0.909 0.908 -0.629
O -2.187 1.435 -0.375
C -0.250 0.556 0.690
O -0.849 0.442 1.727
O 1.074 0.362 0.560
C 1.728 -0.077 1.749
C 1.503 -1.510 1.973
N 1.340 -2.641 2.140
H 0.367 0.323 -2.977
H -0.359 -1.360 -3.214
H -1.640 -1.102 -1.138
H -0.299 1.665 -1.125
H -2.416 1.194 0.530
H 2.786 0.104 1.590
H 1.373 0.482 2.612

17
C=C[C@@H](O)C(=O)OCC#N conformer 4, 0.93 kcal/mol
C -0.184 -1.264 1.658
C -1.163 -1.431 0.771
C -1.442 -0.539 -0.411
O -2.714 0.058 -0.315
C -0.383 0.534 -0.541
O -0.478 1.640 -0.085
O 0.703 0.090 -1.210
C 1.775 1.027 -1.276
C 2.489 1.094 0.005
N 3.052 1.122 1.013
H -0.078 -1.940 2.493
H 0.537 -0.461 1.588
H -1.874 -2.240 0.883
H -1.448 -1.132 -1.325
H -2.643 0.770 0.330
H 1.406 2.016 -1.534
H 2.445 0.659 -2.046